Bond strengths, computed (gas phase, 298.15 K, machine-learned potential, ±0.02 eV)

CC(=O)OC=CC(=O)OCC(C)(C)C

bond	radicals formed	bond dissociation enthalpy (eV)
C-H	CC(=O)OC=[C]C(=O)OCC(C)(C)C + [H]	4.983
C-H	CC(=O)O[C]=CC(=O)OCC(C)(C)C + [H]	4.883
C-C	[CH]=COC(C)=O + CC(C)(C)CO[C]=O	4.684
C-H	[CH2]C(C)(C)COC(=O)C=COC(C)=O + [H]	4.450
C-O	CC([O])=O + [CH]=CC(=O)OCC(C)(C)C	4.417
C-H	CC(=O)OC=CC(=O)O[CH]C(C)(C)C + [H]	4.269
C-O	CC(=O)OC=C[C]=O + CC(C)(C)C[O]	4.268
C-H	[CH2]C(=O)OC=CC(=O)OCC(C)(C)C + [H]	4.260
C-C	[CH3] + CC(C)(C)COC(=O)C=CO[C]=O	4.123
C-O	CC(=O)OC=CC([O])=O + [CH2]C(C)(C)C	3.954
C-C	C[C](C)COC(=O)C=COC(C)=O + [CH3]	3.827
C-C	[CH2]OC(=O)C=COC(C)=O + C[C](C)C	3.783
C-O	C[C]=O + CC(C)(C)COC(=O)C=C[O]	3.314

NCc1cncc(Cl)c1

bond	radicals formed	bond dissociation enthalpy (eV)
C-H	NCc1[c]c(Cl)cnc1 + [H]	4.948
C-H	NCc1cn[c]c(Cl)c1 + [H]	4.709
C-H	NCc1[c]ncc(Cl)c1 + [H]	4.665
N-H	[NH]Cc1cncc(Cl)c1 + [H]	4.347
C-Cl	NCc1c[c]cnc1 + [Cl]	4.181
C-C	[CH2]N + Clc1c[c]cnc1	4.172
C-H	N[CH]c1cncc(Cl)c1 + [H]	3.452
C-N	[NH2] + [CH2]c1cncc(Cl)c1	3.195

N#CCC(=O)CC1CC1

bond	radicals formed	bond dissociation enthalpy (eV)
C-C	[C]#N + [CH2]C(=O)CC1CC1	4.914
C-H	N#CCC(=O)CC1[CH]C1 + [H]	4.729
C-H	N#CCC(=O)C[C]1CC1 + [H]	4.612
C-C	[CH2]C(=O)CC#N + [CH]1CC1	4.011
C-H	N#C[CH]C(=O)CC1CC1 + [H]	3.881
C-H	N#CCC(=O)[CH]C1CC1 + [H]	3.759
C-C	N#CC[C]=O + [CH2]C1CC1	3.636
C-C	[CH2]C#N + O=[C]CC1CC1	3.258

CC(C)c1cc(O)cc(C(C)(C)C)c1

bond	radicals formed	bond dissociation enthalpy (eV)
C-H	CC(C)c1[c]c(O)cc(C(C)(C)C)c1 + [H]	4.900
C-H	CC(C)c1cc(O)[c]c(C(C)(C)C)c1 + [H]	4.869
C-H	CC(C)c1[c]c(C(C)(C)C)cc(O)c1 + [H]	4.844
C-O	CC(C)c1c[c]cc(C(C)(C)C)c1 + [OH]	4.822
C-H	[CH2]C(C)(C)c1cc(O)cc(C(C)C)c1 + [H]	4.426
C-H	[CH2]C(C)c1cc(O)cc(C(C)(C)C)c1 + [H]	4.400
C-C	C[CH]C + CC(C)(C)c1c[c]cc(O)c1	4.365
C-C	CC(C)c1c[c]cc(O)c1 + C[C](C)C	4.263
C-H	C[C](C)c1cc(O)cc(C(C)(C)C)c1 + [H]	3.770
O-H	CC(C)c1cc([O])cc(C(C)(C)C)c1 + [H]	3.748
C-C	[CH3] + C[CH]c1cc(O)cc(C(C)(C)C)c1	3.321
C-C	C[C](C)c1cc(O)cc(C(C)C)c1 + [CH3]	3.302

Cn1ncc(C(=O)O)n1

bond	radicals formed	bond dissociation enthalpy (eV)
C-H	Cn1n[c]c(C(=O)O)n1 + [H]	5.255
C-C	Cn1n[c]cn1 + O=[C]O	4.835
O-H	Cn1ncc(C([O])=O)n1 + [H]	4.789
C-O	Cn1ncc([C]=O)n1 + [OH]	4.734
C-N	[CH3] + O=C(O)C1=N[N]N=C1	4.419
C-H	[CH2]n1ncc(C(=O)O)n1 + [H]	4.141

CSC1CC(S)CCC1Cl

bond	radicals formed	bond dissociation enthalpy (eV)
C-H	CSC1CC(S)[CH]CC1Cl + [H]	4.340
C-H	CSC1CC(S)C[CH]C1Cl + [H]	4.307
C-H	CSC1[CH]C(S)CCC1Cl + [H]	4.297
C-H	CSC1CC(S)CC[C]1Cl + [H]	4.148
C-H	CSC1C[C](S)CCC1Cl + [H]	4.087
C-H	[CH2]SC1CC(S)CCC1Cl + [H]	4.057
C-H	CS[C]1CC(S)CCC1Cl + [H]	3.904
S-H	CSC1CC([S])CCC1Cl + [H]	3.677
C-Cl	CSC1[CH]CCC(S)C1 + [Cl]	3.654
C-S	CSC1C[CH]CCC1Cl + [SH]	3.243
C-S	[CH3] + [S]C1CC(S)CCC1Cl	3.112
C-S	C[S] + SC1C[CH]C(Cl)CC1	3.074

CC(=O)c1nc(S(C)(=O)=O)co1

bond	radicals formed	bond dissociation enthalpy (eV)
C-H	CC(=O)c1nc(S(C)(=O)=O)[c]o1 + [H]	5.361
C-H	[CH2]S(=O)(=O)c1coc(C(C)=O)n1 + [H]	4.547
C-C	C[C]=O + CS(=O)(=O)c1co[c]n1	4.485
C-H	[CH2]C(=O)c1nc(S(C)(=O)=O)co1 + [H]	4.151
C-C	[CH3] + CS(=O)(=O)c1coc([C]=O)n1	3.907
C-S	CC(=O)c1n[c]co1 + C[S](=O)=O	3.699
C-S	CC(=O)c1nc([S](=O)=O)co1 + [CH3]	3.219

CCC1CCN(N(C)C)C(=O)C1

bond	radicals formed	bond dissociation enthalpy (eV)
C-H	[CH2]CC1CCN(N(C)C)C(=O)C1 + [H]	4.395
C-H	CCC1[CH]CN(N(C)C)C(=O)C1 + [H]	4.314
C-H	C[CH]C1CCN(N(C)C)C(=O)C1 + [H]	4.288
C-H	CC[C]1CCN(N(C)C)C(=O)C1 + [H]	4.242
C-H	[CH2]N(C)N1CCC(CC)CC1=O + [H]	4.141
C-H	CCC1[CH]C(=O)N(N(C)C)CC1 + [H]	4.085
C-H	CCC1C[CH]N(N(C)C)C(=O)C1 + [H]	3.958
C-C	[CH3] + [CH2]C1CCN(N(C)C)C(=O)C1	3.887
C-C	[CH2]C + CN(C)N1CC[CH]CC1=O	3.825
C-N	CCC1CCN([N]C)C(=O)C1 + [CH3]	3.022
N-N	CCC1CC[N]C(=O)C1 + C[N]C	2.961